# Vibrations (calculated, gas phase, harmonic)

## C/N=C(\CC1CC1)c1cccs1, C10H13NS

Frequencies (harmonic, cm-1): 41, 53, 75, 92, 134, 156, 190, 275, 289, 343, 391, 412, 439, 501, 580, 615, 671, 721, 737, 764, 775, 807, 821, 849, 870, 874, 917, 928, 1006, 1044, 1056, 1057, 1082, 1090, 1099, 1104, 1128, 1145, 1160, 1208, 1226, 1243, 1266, 1323, 1352, 1391, 1412, 1434, 1473, 1475, 1490, 1508, 1520, 1526, 1569, 1670, 3019, 3055, 3084, 3096, 3130, 3144, 3151, 3158, 3214, 3227, 3231, 3246, 3249
Zero-point energy: 546.6 kJ/mol
Entropy at 298.15 K (vibrations below 60 cm^-1 counted as 60): 455.7 J/(mol K)
Rotational constants (GHz): 1.312, 0.620, 0.492

## C/N=C(/CC1CCC1)B(O)O, C7H14BNO2

Frequencies (harmonic, cm-1): 27, 32, 58, 84, 131, 150, 191, 215, 253, 284, 347, 403, 421, 511, 537, 574, 613, 641, 669, 737, 775, 796, 884, 911, 939, 965, 982, 1002, 1024, 1030, 1063, 1085, 1120, 1130, 1155, 1200, 1206, 1225, 1257, 1262, 1270, 1275, 1293, 1322, 1379, 1394, 1421, 1444, 1474, 1482, 1489, 1491, 1513, 1518, 1687, 2995, 3025, 3026, 3051, 3057, 3068, 3084, 3089, 3106, 3110, 3115, 3131, 3840, 3882
Zero-point energy: 561.8 kJ/mol
Entropy at 298.15 K (vibrations below 60 cm^-1 counted as 60): 460.5 J/(mol K)
Rotational constants (GHz): 1.628, 0.657, 0.592

## C/N=C(\CC1CCC1)B(O)O, C7H14BNO2

Frequencies (harmonic, cm-1): 36, 50, 61, 75, 113, 161, 170, 218, 285, 308, 365, 412, 452, 485, 543, 585, 631, 698, 734, 761, 778, 809, 891, 916, 937, 960, 978, 996, 1029, 1054, 1078, 1087, 1116, 1129, 1144, 1191, 1202, 1234, 1259, 1260, 1272, 1276, 1299, 1325, 1386, 1419, 1435, 1460, 1484, 1485, 1492, 1502, 1517, 1520, 1661, 3024, 3037, 3042, 3054, 3064, 3069, 3088, 3093, 3113, 3119, 3134, 3136, 3720, 3853
Zero-point energy: 563.9 kJ/mol
Entropy at 298.15 K (vibrations below 60 cm^-1 counted as 60): 459.8 J/(mol K)
Rotational constants (GHz): 1.461, 0.746, 0.553

## C/N=C(/CC1CCC1)NC(C)=O, C9H16N2O

Frequencies (harmonic, cm-1): 28, 33, 53, 71, 86, 129, 152, 191, 198, 243, 288, 314, 373, 421, 438, 546, 577, 615, 623, 648, 703, 775, 796, 851, 891, 914, 938, 966, 984, 991, 1019, 1037, 1057, 1073, 1098, 1120, 1136, 1180, 1201, 1221, 1255, 1258, 1264, 1271, 1275, 1299, 1310, 1361, 1391, 1402, 1432, 1470, 1475, 1484, 1490, 1491, 1497, 1518, 1524, 1540, 1713, 1785, 2981, 3039, 3053, 3054, 3056, 3066, 3069, 3078, 3110, 3116, 3129, 3130, 3133, 3134, 3170, 3635
Zero-point energy: 642.6 kJ/mol
Entropy at 298.15 K (vibrations below 60 cm^-1 counted as 60): 485.1 J/(mol K)
Rotational constants (GHz): 1.163, 0.646, 0.477

## C/N=C(\CC1CCC1)NC(C)=O, C9H16N2O

Frequencies (harmonic, cm-1): 22, 31, 45, 63, 80, 92, 132, 164, 197, 268, 270, 352, 370, 385, 427, 556, 562, 597, 668, 671, 692, 778, 800, 856, 890, 918, 934, 959, 967, 987, 1010, 1058, 1063, 1093, 1107, 1128, 1142, 1167, 1196, 1218, 1252, 1258, 1260, 1269, 1276, 1298, 1317, 1364, 1397, 1402, 1440, 1474, 1478, 1483, 1491, 1496, 1501, 1518, 1522, 1529, 1719, 1764, 3020, 3049, 3051, 3054, 3068, 3070, 3081, 3086, 3113, 3120, 3128, 3128, 3130, 3134, 3170, 3608
Zero-point energy: 642.6 kJ/mol
Entropy at 298.15 K (vibrations below 60 cm^-1 counted as 60): 491.4 J/(mol K)
Rotational constants (GHz): 1.099, 0.681, 0.474

## C/N=C(\CC1CCC1)S(C)(=O)=O, C8H15NO2S

Frequencies (harmonic, cm-1): 29, 44, 73, 100, 133, 161, 166, 183, 204, 260, 293, 306, 348, 364, 377, 408, 512, 541, 565, 649, 733, 767, 793, 814, 876, 915, 939, 956, 969, 973, 980, 1002, 1062, 1095, 1123, 1131, 1141, 1169, 1196, 1204, 1240, 1260, 1261, 1271, 1281, 1304, 1333, 1351, 1361, 1393, 1437, 1450, 1458, 1480, 1483, 1492, 1501, 1513, 1518, 1718, 3034, 3042, 3050, 3056, 3069, 3072, 3078, 3093, 3113, 3115, 3127, 3127, 3141, 3177, 3200
Zero-point energy: 599.0 kJ/mol
Entropy at 298.15 K (vibrations below 60 cm^-1 counted as 60): 481.9 J/(mol K)
Rotational constants (GHz): 1.247, 0.562, 0.459